Conformers (computed, isolated molecules, atoms numbered as in the SMILES, hydrogens last, ±0.1 kcal/mol)

**OB(O)c1ccc2cnc3ncncc3c2c1**

| conformer | shape | relative energy (kcal/mol) |
| --- | --- | --- |
| 1 | H18-O1-B2-O3 -177°; O1-B2-O3-H19 1°; O1-B2-C4-C5 -170° | 0.00 |
| 2 | H18-O1-B2-O3 0°; O1-B2-O3-H19 0°; O1-B2-C4-C5 0° | 0.99 |

**COC(=O)[C@@]12C[C@]1(OC(F)(F)F)NCCCS2**

| conformer | shape | relative energy (kcal/mol) |
| --- | --- | --- |
| 1 | C1-O2-C3-O4 4°; O2-C3-C5-C6 10°; C6-C7-O8-C9 -88°; C7-O8-C9-F10 38° | 0.00 |
| 2 | C1-O2-C3-O4 4°; O2-C3-C5-C6 7°; C6-C7-O8-C9 -87°; C7-O8-C9-F10 159° | 1.07 |
| 3 | C1-O2-C3-O4 1°; O2-C3-C5-C6 -172°; C6-C7-O8-C9 -87°; C7-O8-C9-F10 160° | 1.13 |
| 4 | C1-O2-C3-O4 -1°; O2-C3-C5-C6 179°; C6-C7-O8-C9 154°; C7-O8-C9-F10 77° | 3.22 |

**N#C[C@@H](Cl)CCC=O**

| conformer | shape | relative energy (kcal/mol) |
| --- | --- | --- |
| 1 | C2-C3-C5-C6 57°; C3-C5-C6-C7 67°; C5-C6-C7-O8 -1° | 0.00 |
| 2 | C2-C3-C5-C6 178°; C3-C5-C6-C7 -66°; C5-C6-C7-O8 0° | 0.16 |
| 3 | C2-C3-C5-C6 60°; C3-C5-C6-C7 177°; C5-C6-C7-O8 -1° | 1.35 |
| 4 | C2-C3-C5-C6 177°; C3-C5-C6-C7 -177°; C5-C6-C7-O8 1° | 1.57 |
| 5 | C2-C3-C5-C6 -51°; C3-C5-C6-C7 94°; C5-C6-C7-O8 13° | 2.33 |

**C1C[C@@H]2CCNCC[C@@H]2C1**

| conformer | shape | relative energy (kcal/mol) |
| --- | --- | --- |
| 1 | differs in other angles | 0.00 |
| 2 | differs in other angles | 0.17 |
| 3 | differs in other angles | 1.79 |
| 4 | differs in other angles | 1.92 |
| 5 | differs in other angles | 2.54 |

**C1C[C@@H]2CCNCC[C@H]2C1**

| conformer | shape | relative energy (kcal/mol) |
| --- | --- | --- |
| 1 | differs in other angles | 0.00 |
| 2 | differs in other angles | 0.98 |
| 3 | differs in other angles | 5.32 |

**O=C(O)C1=CCCS1(=O)=O**

| conformer | shape | relative energy (kcal/mol) |
| --- | --- | --- |
| 1 | O1-C2-O3-H11 0°; O1-C2-C4-C5 -8° | 0.00 |
| 2 | O1-C2-O3-H11 174°; O1-C2-C4-C5 -20°; hydrogen bond O3-H···O10 1.97 Å | 0.22 |
| 3 | O1-C2-O3-H11 0°; O1-C2-C4-C5 173° | 1.00 |
| 4 | O1-C2-O3-H11 172°; O1-C2-C4-C5 151° | 7.55 |